# Geometry, computed (isolated molecules, Å, at the energy minimum)

## C=C[C@@H](CN)C[C@@H](C=C)[S@@](C)=O, C9H17NOS

Rotational constants (GHz): 0.994, 0.523, 0.460

29
C9H17NOS
C 1.0232 -0.8968 2.1766
H -2.7854 -2.2386 -2.3411
H -0.5588 1.3364 -0.7389
C -1.1822 -0.9519 -1.8697
N 2.5139 -0.3651 -1.4005
C -0.2730 -0.5874 2.1135
C 0.0935 -0.6739 -1.1364
C 1.2372 -0.4070 -2.1159
H 0.3557 -1.5625 -0.5524
H -0.9291 -0.9103 2.9150
H -0.5402 3.5339 2.5917
S -1.7095 1.6945 1.7327
H 2.8041 -1.3051 -1.1638
H 1.7227 -0.6088 1.4027
H 1.4100 -1.4599 3.0138
H -1.5637 -0.1433 -2.4871
H 1.0801 0.5656 -2.5876
C -1.8644 -2.0938 -1.7949
H 3.2384 0.0171 -1.9925
H 0.3062 2.8406 1.1868
C -0.2148 2.6136 2.1139
O -2.3568 2.4071 0.6028
H 1.2113 -1.1607 -2.9093
C -0.0744 0.5225 -0.1909
H 0.4119 2.0364 2.7905
C -0.9283 0.1910 1.0169
H 0.9125 0.8661 0.1161
H -1.5152 -2.9135 -1.1797
H -1.8249 -0.3459 0.6876

## C=C[C@@H](CN)C[C@@H](C=C)[S@](C)=O, C9H17NOS

Rotational constants (GHz): 1.117, 0.506, 0.441

29
C9H17NOS
H -1.2691 1.3202 0.5234
H 1.0623 1.6460 -0.3934
H 0.9798 -1.5984 -2.9856
H 0.3470 2.8080 -2.3995
C -0.4080 2.3343 -1.7695
H -2.3064 1.6329 -2.0526
H 1.7517 0.6159 -2.4837
H 2.4007 0.7868 3.1668
H -1.4759 -0.0364 -0.5746
C 0.4695 -1.0067 -2.2386
H 0.6356 -1.0635 0.4760
C 1.9393 0.2114 2.3773
H -0.7491 3.0917 -1.0619
O -2.0053 -2.1331 0.5460
H 0.0496 1.0796 2.6243
C 0.8922 0.2250 -1.9473
H 2.5637 -0.4885 1.8374
C -0.2636 -2.6662 2.4415
S -1.3583 -1.4550 1.6992
H 0.3262 -3.1218 1.6476
H -0.3760 -1.4656 -1.7416
H -1.2749 1.2083 -3.2301
H 0.3714 -2.1847 3.1813
C 0.6505 0.3638 2.0723
C -0.0488 -0.3841 0.9883
N -1.5342 1.9678 -2.6128
H -0.8973 -3.4125 2.9130
C 0.2591 1.1871 -0.9816
C -0.7317 0.5379 -0.0216

## CC(=O)C[C@@H](N)CC(=O)O, C6H11NO3

Rotational constants (GHz): 2.435, 0.724, 0.650

21
C6H11NO3
H -1.9856 -0.9693 -3.3197
H -1.5761 0.2858 0.1794
C 0.3014 -0.5995 0.7492
C 0.8810 1.7027 1.7334
H -1.5025 0.6866 -2.8753
H -0.1338 -1.5596 1.0404
O 1.8540 1.8384 0.8242
H 1.1202 -0.1761 2.6931
O 0.4225 2.6498 2.3137
H 2.0361 0.9527 0.4280
C 0.4117 0.2781 1.9951
C -0.6160 0.0405 -0.2815
H 1.5701 -1.3167 -0.6752
C -1.8624 -0.2710 -2.4984
H -0.5463 0.3457 2.5052
C -0.8837 -0.8197 -1.4972
H -0.2001 0.9918 -0.6286
N 1.6455 -0.7731 0.1762
H -2.8229 -0.0848 -2.0180
O -0.3303 -1.8882 -1.6581
H 2.2173 -1.3143 0.8140

## C=CCON=O, C3H5NO2

Rotational constants (GHz): 8.333, 2.260, 1.924

11
C3H5NO2
O -2.3292 0.5207 -1.8923
H 2.1976 1.5160 0.2499
C 1.3484 0.9255 -0.0591
O -0.8308 -0.6394 -0.8989
C -0.3297 -0.8730 0.4168
C 0.8423 -0.0051 0.7450
N -1.9236 0.2676 -0.8241
H 0.9323 1.1119 -1.0381
H 1.2832 -0.1817 1.7194
H -1.1381 -0.7164 1.1334
H -0.0522 -1.9260 0.4480

## CS[C@@H]1N[C@H]2OCCCC[C@@]21N, C8H16N2OS

Rotational constants (GHz): 1.452, 0.595, 0.532

28
C8H16N2OS
H 0.1841 2.2365 1.2157
H -3.2528 -0.8853 0.6529
S -2.4920 0.1061 -1.4149
C -0.2215 -1.0160 0.7239
H -4.4502 -0.9771 -0.6509
H -4.2062 0.5518 0.2132
O 1.8596 1.2662 -0.7092
H 1.1942 -2.6200 0.8640
C 2.7209 0.1394 -0.6057
C -3.7136 -0.3402 -0.1680
C -1.4363 1.1526 -0.3860
N 0.0415 1.2791 1.5208
C 0.5501 0.8386 -0.9038
H 1.0381 -1.9789 -0.7475
H 3.2260 -1.5610 0.5198
H 3.7115 0.5534 -0.4306
C -0.2590 0.4552 0.3606
H -2.0699 1.7819 0.2407
H -0.3652 -1.1071 1.8018
H -0.6481 2.0684 -2.1418
H 0.9189 0.9884 1.9326
C 2.3826 -0.8660 0.4981
H 2.7356 -0.3899 -1.5671
N -0.4246 1.8848 -1.1721
H 0.5340 0.0366 -1.6553
H -1.0421 -1.5440 0.2356
H 2.3863 -0.3651 1.4686
C 1.0982 -1.6886 0.3045

## CC(=O)Oc1cc2cccc(C(C)C)c2[nH]1, C13H15NO2

Rotational constants (GHz): 0.853, 0.378, 0.278

31
C13H15NO2
H 2.5776 -1.8327 -1.1202
C -0.3828 -0.9182 -2.6927
C 1.0430 -0.7199 -2.1766
H -1.0914 -1.0844 -1.8807
N -0.3854 -0.0791 0.5213
H -3.5956 -2.4523 3.4246
O -1.6720 0.0347 2.5661
C -3.1442 -1.4769 3.5618
H -0.7186 -0.0448 -3.2497
C 0.4997 0.7459 -0.1440
H 2.8274 3.5250 -1.3813
H -2.5737 -1.4506 4.4877
C 2.1647 2.7545 -1.0135
H 0.9512 -2.1595 -0.5365
H -3.9126 -0.7096 3.6243
C -0.7896 0.5635 1.6597
H 2.5628 1.4582 -2.6820
H 1.6029 3.8541 0.7438
C 2.0123 1.5718 -1.7568
C 1.4840 2.9434 0.1734
H 1.6877 -0.5833 -3.0481
H -0.4291 -1.7864 -3.3505
C 1.1817 0.5365 -1.3507
H 1.4770 -2.8380 -2.0719
C -2.2384 -1.1851 2.4072
O -2.0361 -1.9168 1.4730
C 0.6342 1.9250 0.6232
H -0.7209 -0.9872 0.2605
H -0.3540 2.4841 2.5816
C 1.5414 -1.9585 -1.4309
C -0.2030 1.7866 1.7779